Conformers, computed (gas phase, atoms numbered as in the SMILES, hydrogens last, from a machine-learned potential, ±0.4 kJ/mol):

**CCOC(=O)[C@@H](N)C#N**

conformer	shape	relative energy (kJ/mol)
1	C1-C2-O3-C4 -81°; C2-O3-C4-O5 -5°; O3-C4-C6-N7 156°; C4-C6-N7-H16 164°	0.00
2	C1-C2-O3-C4 179°; C2-O3-C4-O5 -3°; O3-C4-C6-N7 157°; C4-C6-N7-H16 163°	0.08
3	C1-C2-O3-C4 82°; C2-O3-C4-O5 -2°; O3-C4-C6-N7 156°; C4-C6-N7-H16 164°	0.65
4	C1-C2-O3-C4 -179°; C2-O3-C4-O5 -2°; O3-C4-C6-N7 176°; C4-C6-N7-H16 60°	2.09
5	C1-C2-O3-C4 83°; C2-O3-C4-O5 -1°; O3-C4-C6-N7 178°; C4-C6-N7-H16 61°	2.92

17
CCOC(=O)[C@@H](N)C#N conformer 1, 0.00 kJ/mol
C 0.2250 -1.6996 1.8659
C -1.0217 -1.3964 1.0710
O -0.6766 -0.7965 -0.2006
C -0.4199 0.5066 -0.1702
O -0.5312 1.2302 0.7817
C 0.0901 0.9878 -1.5273
N -0.1828 2.4007 -1.6554
C 1.5244 0.6276 -1.6055
N 2.6542 0.3891 -1.6747
H 0.7539 -0.7825 2.1151
H 0.8896 -2.3505 1.3022
H -0.0467 -2.2006 2.7938
H -1.5599 -2.2990 0.7993
H -1.6855 -0.7195 1.6027
H -0.4272 0.4272 -2.3048
H 0.3592 2.8077 -2.4038
H 0.0550 2.8677 -0.7895

17
CCOC(=O)[C@@H](N)C#N conformer 2, 0.08 kJ/mol
C 1.2136 1.9770 1.8178
C 0.0524 1.6003 0.9372
O 0.2833 0.2447 0.4889
C -0.6650 -0.2587 -0.2926
O -1.6847 0.2927 -0.6055
C -0.2792 -1.6507 -0.7893
N -1.4821 -2.3681 -1.1456
C 0.6847 -1.4773 -1.8994
N 1.4138 -1.3744 -2.7915
H 1.2710 1.3175 2.6809
H 2.1501 1.9148 1.2684
H 1.0862 2.9985 2.1712
H -0.0276 2.2386 0.0594
H -0.8971 1.6282 1.4673
H 0.2468 -2.1636 0.0152
H -1.2682 -3.1685 -1.7227
H -2.0980 -1.7508 -1.6598

17
CCOC(=O)[C@@H](N)C#N conformer 3, 0.65 kJ/mol
C -0.1379 -1.0541 -2.4859
C 0.8485 -1.1652 -1.3487
O 0.7845 0.0014 -0.4946
C -0.1816 -0.0066 0.4174
O -1.0034 -0.8687 0.5710
C -0.1001 1.2360 1.3020
N -1.4065 1.4940 1.8639
C 0.9653 1.0066 2.3038
N 1.7673 0.8471 3.1218
H -0.0267 -1.9125 -3.1470
H -1.1580 -1.0401 -2.1107
H 0.0438 -0.1501 -3.0635
H 0.6623 -2.0467 -0.7403
H 1.8742 -1.1748 -1.7035
H 0.2184 2.0718 0.6803
H -1.3445 2.1377 2.6398
H -1.8055 0.6242 2.1942

17
CCOC(=O)[C@@H](N)C#N conformer 4, 2.09 kJ/mol
C -2.3587 -0.9354 -1.3929
C -1.7154 -0.5948 -0.0755
O -0.4161 -0.0342 -0.3708
C 0.3112 0.3061 0.6877
O -0.0348 0.2171 1.8345
C 1.6730 0.8743 0.2556
N 2.4932 1.3607 1.3406
C 2.3993 -0.1547 -0.5019
N 2.9633 -0.9865 -1.0718
H -2.4694 -0.0459 -2.0089
H -1.7597 -1.6627 -1.9357
H -3.3458 -1.3595 -1.2180
H -1.5732 -1.4701 0.5552
H -2.2850 0.1418 0.4880
H 1.4656 1.6933 -0.4356
H 2.6853 0.6034 1.9843
H 1.9672 2.0473 1.8654

**CCOC(=O)[C@@H](N)C(C)=O**

conformer	shape	relative energy (kJ/mol)
1	C1-C2-O3-C4 -177°; C2-O3-C4-O5 -1°; O3-C4-C6-N7 -177°; C4-C6-N7-H17 -26°; C4-C6-C8-C9 90°	0.00
2	C1-C2-O3-C4 180°; C2-O3-C4-O5 -2°; O3-C4-C6-N7 154°; C4-C6-N7-H17 23°; C4-C6-C8-C9 56°; hydrogen bond N7-H···O5 2.24 Å; hydrogen bond N7-H···O10 2.19 Å	0.09
3	C1-C2-O3-C4 -81°; C2-O3-C4-O5 -2°; O3-C4-C6-N7 -179°; C4-C6-N7-H17 -27°; C4-C6-C8-C9 91°	0.16
4	C1-C2-O3-C4 82°; C2-O3-C4-O5 0°; O3-C4-C6-N7 -38°; C4-C6-N7-H17 44°; C4-C6-C8-C9 48°	4.00

**CCOC(=O)[C@@H](N)CC**

conformer	shape	relative energy (kJ/mol)
1	C1-C2-O3-C4 -180°; C2-O3-C4-O5 -1°; O3-C4-C6-N7 160°; C4-C6-N7-H16 -70°; C4-C6-C8-C9 171°	0.00
2	C1-C2-O3-C4 -81°; C2-O3-C4-O5 -2°; O3-C4-C6-N7 170°; C4-C6-N7-H16 48°; C4-C6-C8-C9 -62°	0.09
3	C1-C2-O3-C4 -177°; C2-O3-C4-O5 -1°; O3-C4-C6-N7 170°; C4-C6-N7-H16 -67°; C4-C6-C8-C9 -62°	0.40
4	C1-C2-O3-C4 83°; C2-O3-C4-O5 0°; O3-C4-C6-N7 159°; C4-C6-N7-H16 47°; C4-C6-C8-C9 171°	0.47
5	C1-C2-O3-C4 -81°; C2-O3-C4-O5 -1°; O3-C4-C6-N7 -171°; C4-C6-N7-H16 -146°; C4-C6-C8-C9 -57°	3.51

**CCOC(=O)[C@@H](N)CO**

conformer	shape	relative energy (kJ/mol)
1	C1-C2-O3-C4 -81°; C2-O3-C4-O5 -2°; O3-C4-C6-N7 167°; C4-C6-N7-H16 -83°; C4-C6-C8-O9 -178°; hydrogen bond O9-H···N7 2.21 Å	0.00
2	C1-C2-O3-C4 83°; C2-O3-C4-O5 0°; O3-C4-C6-N7 169°; C4-C6-N7-H16 34°; C4-C6-C8-O9 -178°; hydrogen bond O9-H···N7 2.20 Å	0.47
3	C1-C2-O3-C4 82°; C2-O3-C4-O5 3°; O3-C4-C6-N7 68°; C4-C6-N7-H16 71°; C4-C6-C8-O9 -64°; hydrogen bond O9-H···O5 2.12 Å	4.00
4	C1-C2-O3-C4 82°; C2-O3-C4-O5 2°; O3-C4-C6-N7 -25°; C4-C6-N7-H16 -76°; C4-C6-C8-O9 177°; hydrogen bond O9-H···N7 2.21 Å	6.87
5	C1-C2-O3-C4 82°; C2-O3-C4-O5 2°; O3-C4-C6-N7 65°; C4-C6-N7-H16 -60°; C4-C6-C8-O9 57°; hydrogen bond O9-H···O5 2.17 Å	7.64